Vibrations, computed (gas phase, harmonic)

CC[C@H]1CC[C@H]2NCC[C@H](C(F)(F)F)C[C@]2(C(=O)OC)C1, C15H24F3NO2:

Vibrational wavenumbers, cm⁻¹: 38, 51, 59, 65, 82, 97, 109, 131, 160, 168, 177, 188, 211, 219, 232, 260, 266, 292, 301, 318, 344, 370, 386, 398, 402, 432, 466, 487, 504, 545, 564, 571, 599, 603, 672, 694, 707, 763, 777, 800, 814, 838, 853, 874, 888, 906, 932, 965, 979, 988, 996, 1014, 1036, 1056, 1068, 1069, 1096, 1116, 1119, 1134, 1144, 1145, 1161, 1165, 1185, 1201, 1213, 1214, 1220, 1231, 1247, 1273, 1282, 1292, 1296, 1311, 1317, 1322, 1343, 1352, 1362, 1366, 1378, 1382, 1390, 1392, 1400, 1408, 1417, 1418, 1430, 1474, 1479, 1490, 1491, 1495, 1497, 1500, 1506, 1508, 1511, 1515, 1517, 1523, 1779, 2992, 3005, 3018, 3023, 3027, 3035, 3036, 3037, 3047, 3054, 3056, 3065, 3074, 3076, 3079, 3082, 3100, 3101, 3110, 3111, 3116, 3149, 3180, 3608
Zero-point energy: 1017 kJ/mol
Entropy at 298.15 K (vibrations below 60 cm^-1 counted as 60): 614.2 J/(mol K)
Rotational constants (GHz): 0.533, 0.200, 0.189

CC[C@H]1CC[C@H]2NCC[C@@H](C(F)(F)F)C[C@@]2(C(=O)OC)C1, C15H24F3NO2:

Vibrational wavenumbers, cm⁻¹: 36, 47, 55, 57, 66, 77, 125, 131, 152, 157, 166, 193, 204, 223, 235, 257, 263, 303, 310, 330, 353, 365, 393, 400, 411, 445, 451, 467, 492, 510, 562, 571, 578, 612, 694, 700, 761, 778, 793, 823, 829, 838, 867, 878, 897, 924, 932, 952, 966, 986, 1000, 1026, 1043, 1052, 1067, 1084, 1095, 1113, 1125, 1142, 1152, 1162, 1171, 1183, 1185, 1191, 1206, 1217, 1220, 1240, 1261, 1264, 1285, 1291, 1307, 1314, 1321, 1327, 1338, 1356, 1367, 1373, 1376, 1391, 1395, 1401, 1406, 1411, 1418, 1426, 1436, 1476, 1480, 1486, 1490, 1492, 1496, 1498, 1501, 1506, 1507, 1508, 1508, 1516, 1771, 2950, 2983, 3013, 3018, 3018, 3029, 3032, 3037, 3044, 3052, 3056, 3061, 3064, 3066, 3078, 3082, 3100, 3103, 3108, 3110, 3120, 3147, 3179, 3537
Zero-point energy: 1017 kJ/mol
Entropy at 298.15 K (vibrations below 60 cm^-1 counted as 60): 618.2 J/(mol K)
Rotational constants (GHz): 0.454, 0.215, 0.184

O=S(=O)(N[C@]12CCC[C@H]1CCCc1ccccc12)c1ncno1, C16H19N3O3S:

Vibrational wavenumbers, cm⁻¹: 41, 64, 73, 79, 88, 124, 139, 156, 166, 193, 195, 246, 248, 270, 313, 323, 339, 341, 349, 382, 399, 404, 420, 466, 476, 508, 530, 549, 567, 604, 633, 640, 645, 655, 723, 732, 763, 768, 779, 825, 845, 886, 886, 901, 904, 909, 919, 954, 963, 965, 971, 982, 998, 1002, 1003, 1014, 1022, 1046, 1072, 1080, 1106, 1118, 1121, 1156, 1167, 1170, 1182, 1199, 1201, 1217, 1223, 1230, 1239, 1267, 1272, 1287, 1293, 1305, 1316, 1331, 1341, 1347, 1356, 1358, 1373, 1382, 1390, 1407, 1460, 1482, 1486, 1487, 1494, 1498, 1499, 1506, 1515, 1527, 1590, 1624, 1652, 3010, 3030, 3034, 3037, 3045, 3055, 3059, 3071, 3084, 3100, 3101, 3116, 3143, 3170, 3189, 3203, 3222, 3274, 3592
Zero-point energy: 899 kJ/mol
Entropy at 298.15 K (vibrations below 60 cm^-1 counted as 60): 580.3 J/(mol K)
Rotational constants (GHz): 0.360, 0.277, 0.221